Computed reaction thermochemistry (isolated molecules, 298.15 K, ±4 kJ/mol)

reaction: type; ΔH (kJ/mol)
COc1cc(Cl)cc(C(F)(F)F)c1 + ClCl ⇌ FC(F)(F)c1cc(Cl)cc(OCCl)c1 + Cl: chlorination of a saturated carbon; -122
COc1cc(Cl)cc(C(F)(F)F)c1 + O[N+](=O)[O-] ⇌ COc1cc(Cl)c([N+](=O)[O-])c(C(F)(F)F)c1 + O: nitration of the aromatic ring with nitric acid; -76
CC(=O)Oc1cc(Cl)cc(Cc2ccccc2)c1 + O[N+](=O)[O-] ⇌ CC(=O)Oc1cc(Cl)c([N+](=O)[O-])c(Cc2ccccc2)c1 + O: nitration of the aromatic ring with nitric acid; -98
CC(=O)Oc1cc(Cl)cc(Cc2ccccc2)c1 + O ⇌ CC(=O)O + Oc1cc(Cl)cc(Cc2ccccc2)c1: hydrolysis of the C(=O)-O bond; -10
c1cnc(CC2CCCCNC2)cn1 + O[N+](=O)[O-] ⇌ O=[N+]([O-])c1nccnc1CC1CCCCNC1 + O: nitration of the aromatic ring with nitric acid; -115
c1cnc(CC2CCCCNC2)cn1 + ClCl ⇌ Clc1cncc(CC2CCCCNC2)n1 + Cl: chlorination of the aromatic ring; -130
C#CCP(C)n1ncnc1SCNC(C)=O + O ⇌ C#CCP(C)n1ncnc1SCN + CC(=O)O: hydrolysis of the C(=O)-N bond; 20
C#CCP(C)n1ncnc1SCNC(C)=O + [H][H] ⇌ C=CCP(C)n1ncnc1SCNC(C)=O: hydrogenation of the C#C bond to C=C; -167
O=[N+]([O-])CCC[N+](=O)[O-] + ClCl ⇌ O=[N+]([O-])CCC(Cl)[N+](=O)[O-] + Cl: chlorination of a saturated carbon; -105
O=[N+]([O-])CCC[N+](=O)[O-] + C ⇌ CCC[N+](=O)[O-] + C[N+](=O)[O-]: exchange of groups with methane; 6
COC(=O)c1ccc2nc(C3CC3)[nH]c2c1 + O[N+](=O)[O-] ⇌ COC(=O)c1cc2[nH]c(C3CC3)nc2cc1[N+](=O)[O-] + O: nitration of the aromatic ring with nitric acid; -101
COC(=O)c1ccc2nc(C3CC3)[nH]c2c1 + [H][H] ⇌ CCCc1nc2ccc(C(=O)OC)cc2[nH]1: opening of the three-membered ring with hydrogen; -146
CCNC(=O)OCS + O ⇌ CCNC(=O)O + OCS: hydrolysis of the C(=O)-O bond; 13
CCNC(=O)OCS + ClCl ⇌ CCNC(=O)OC(S)Cl + Cl: chlorination of a saturated carbon; -107
CC(=O)c1nccc(-c2ccccc2)n1 + C ⇌ CC + O=Cc1nccc(-c2ccccc2)n1: exchange of groups with methane; 40
CC(=O)c1nccc(-c2ccccc2)n1 + O[N+](=O)[O-] ⇌ CC(=O)c1nccc(-c2cccc([N+](=O)[O-])c2)n1 + O: nitration of the aromatic ring with nitric acid; -126